Computed reaction energies (isolated molecules, 298.15 K, machine-learned potential, ±0.03 eV):

reaction,heat of reaction (eV),ΔG (eV)
CC(O)S(C)(=O)=O + C = CC + CS(=O)(=O)CO,0.327,0.280
CC(O)S(C)(=O)=O + ClCl = CS(=O)(=O)C(O)CCl + Cl,-1.066,-1.061
CC(O)S(C)(=O)=O = CC(=O)S(C)(=O)=O + [H][H],0.913,0.489
CC(O)S(C)(=O)=O + ClCl = CC(O)(Cl)S(C)(=O)=O + Cl,-1.284,-1.245
CC(O)S(C)(=O)=O = C=CS(C)(=O)=O + O,0.693,0.203
CS(=O)(=O)CNS(=O)(=O)CS(C)(=O)=O + ClCl = CS(=O)(=O)CNS(=O)(=O)CS(=O)(=O)CCl + Cl,-0.973,-0.901
CS(=O)(=O)CNS(=O)(=O)CS(C)(=O)=O + ClCl = CS(=O)(=O)CS(=O)(=O)NC(Cl)S(C)(=O)=O + Cl,-1.071,-1.013
N#CN(C(=O)O)C1CO1 + O = NC(=O)N(C(=O)O)C1CO1,-1.603,-1.053
N#CN(C(=O)O)C1CO1 + ClCl = N#CN(C(=O)O)C1(Cl)CO1 + Cl,-1.105,-1.072
N#CN(C(=O)O)C1CO1 + CO = COC(=O)N(C#N)C1CO1 + O,-0.245,-0.199
N#CN(C(=O)O)C1CO1 + O = N#CN(C(=O)O)C(O)CO,-1.147,-0.657
N#CN(C(=O)O)C1CO1 + O = N#CNC1CO1 + O=C(O)O,-0.037,-0.072
N#CN(C(=O)O)C1CO1 + CN = CNC(=O)N(C#N)C1CO1 + O,-0.437,-0.428
N#CN(C(=O)O)C1CO1 + ClCl = N#CN(C(=O)O)C1OC1Cl + Cl,-1.182,-1.162